Calculated geometry and vibrations (isolated molecules, Å, at the energy minimum)

**OCCc1ccc(O)c(OC2(CO)CCCC2)c1, C14H20O4**

38
OCCc1ccc(O)c(OC2(CO)CCCC2)c1
C -0.9434 -2.4837 1.6080
H -1.1182 0.9043 -0.2141
O 0.9222 -3.1081 0.3028
H 1.7608 3.3132 -1.1762
C 1.2802 2.3386 -1.2414
H -4.1057 0.3843 -0.2946
H -2.6479 -1.8193 2.7138
H -3.4117 0.5623 2.6656
H -4.7089 -0.6870 0.9652
C 2.9775 -0.7711 0.0943
H 0.2064 2.5138 -1.1976
C -4.3639 0.3263 0.7671
H 2.6836 1.8024 0.3313
C -2.0129 -0.3299 1.3057
H 1.0350 1.3556 0.7305
H 3.8868 -0.1959 0.2819
O 0.8210 -0.6627 -1.0276
C 1.6638 1.6002 -2.5441
C -1.0712 -0.0342 0.3239
H 2.1481 2.2559 -3.2649
O -5.4569 1.1764 1.0744
C 1.7480 1.4288 -0.0881
C -3.1322 0.6251 1.6134
H 0.7746 1.1883 -3.0171
C -0.0053 -2.1787 0.6260
H 2.5148 -1.0213 1.0541
H 1.5356 -2.7371 -0.3517
O 3.2767 -1.9534 -0.6435
H 3.6057 0.8033 -1.9776
H -0.8872 -3.4491 2.0903
H 3.8425 -2.5101 -0.1050
H 2.5819 -0.3940 -2.7785
C -1.9286 -1.5670 1.9453
H -2.8094 1.6519 1.4228
C 2.0332 0.0740 -0.7315
C -0.0596 -0.9307 -0.0026
H -5.2130 2.0734 0.8406
C 2.5775 0.4556 -2.1007

Vibrational wavenumbers, cm⁻¹: 23, 26, 66, 84, 96, 104, 109, 149, 173, 189, 205, 256, 260, 288, 297, 318, 337, 342, 388, 394, 419, 443, 471, 533, 558, 590, 625, 656, 659, 670, 731, 765, 776, 787, 809, 814, 838, 842, 892, 908, 914, 947, 962, 968, 984, 1028, 1036, 1050, 1058, 1066, 1071, 1087, 1134, 1143, 1154, 1172, 1176, 1214, 1226, 1230, 1248, 1263, 1272, 1280, 1284, 1305, 1316, 1318, 1330, 1336, 1339, 1350, 1381, 1387, 1408, 1418, 1456, 1473, 1481, 1493, 1493, 1498, 1517, 1520, 1523, 1551, 1641, 1664, 3017, 3017, 3030, 3047, 3054, 3063, 3069, 3075, 3085, 3098, 3109, 3116, 3123, 3135, 3175, 3177, 3204, 3640, 3846, 3847
Zero-point energy: 855.2 kJ/mol
Entropy at 298.15 K (vibrations below 60 cm^-1 counted as 60): 561.2 J/(mol K)
Rotational constants (GHz): 0.643, 0.260, 0.200

**OCCc1ccc2c(F)cccc2c1, C12H11FO**

25
OCCc1ccc2c(F)cccc2c1
H 1.5586 1.5719 1.7452
C 1.6448 0.9029 -0.2702
H -2.0135 -0.2676 0.2703
H 1.3574 -0.6575 -4.5864
H -0.9981 -1.4273 -4.2386
C -0.3850 -0.1574 -1.1420
O -0.9493 -1.5520 3.0163
C -0.5129 -0.2802 3.4564
C -0.3125 0.6663 1.1511
H -2.0943 -1.1085 -2.0561
C 1.0256 1.0874 0.9371
C 1.5289 0.0670 -2.6035
H -0.9666 -0.1294 4.4336
C -0.9891 0.0535 0.1236
F 2.7945 0.4820 -2.7846
H 2.6599 1.2355 -0.4288
H -2.0251 0.8260 2.4219
H 0.5747 -0.2657 3.5817
C 0.8641 -0.5265 -3.6353
H -0.5913 -1.6939 2.1358
C -0.9383 0.8361 2.5063
C 0.9503 0.2772 -1.3335
C -1.0762 -0.7788 -2.2114
C -0.4649 -0.9561 -3.4257
H -0.6418 1.7950 2.9368

Vibrational wavenumbers, cm⁻¹: 39, 61, 122, 151, 173, 241, 266, 304, 331, 352, 428, 440, 470, 479, 515, 548, 576, 604, 662, 700, 730, 763, 808, 836, 846, 877, 895, 914, 923, 982, 985, 988, 1050, 1060, 1090, 1095, 1174, 1183, 1187, 1198, 1223, 1249, 1270, 1291, 1358, 1383, 1387, 1408, 1421, 1425, 1470, 1484, 1504, 1517, 1551, 1624, 1653, 1687, 3010, 3043, 3099, 3111, 3168, 3174, 3185, 3203, 3212, 3219, 3808
Zero-point energy: 527.4 kJ/mol
Entropy at 298.15 K (vibrations below 60 cm^-1 counted as 60): 444.4 J/(mol K)
Rotational constants (GHz): 1.469, 0.409, 0.347

**OCCc1ccc2c(c1)[C@H](NC[C@H]1NCN[C@H]3CCC[C@H]13)CCN2, C19H30N4O**

54
OCCc1ccc2c(c1)[C@H](NC[C@H]1NCN[C@H]3CCC[C@H]13)CCN2
H 0.2452 -0.0711 0.0272
H 0.5584 -0.3981 -2.9612
H -1.9367 -1.5144 3.7467
H -0.0913 3.0380 2.0180
H 1.5951 -1.8798 4.6421
N -0.8548 1.8656 -2.5133
H -0.5537 0.6791 -5.0189
C 1.7704 3.0246 0.9853
H -1.7866 -2.3236 -5.0700
C -0.5482 -1.9601 -1.9758
H -2.7882 -3.5992 2.7017
N -0.3888 1.8848 0.3536
C -1.0122 -1.9300 -4.4151
H 3.8024 1.9639 3.3853
H -1.1251 0.3104 2.1678
H 1.5114 3.9816 0.5295
H 0.2432 -3.4146 -3.4129
H -0.6656 2.6815 -0.2075
C -0.4512 -0.5534 -2.5530
O -1.9153 -3.9897 2.6312
H -1.1675 -2.3854 1.5390
C -1.4145 -0.6319 -3.7364
C 2.6961 3.2324 2.1688
C -0.8080 0.6453 -1.6923
H -0.7555 -2.5403 4.5539
H -1.4452 -2.0351 -1.3556
C -0.9498 -1.9738 3.6427
H 0.0923 2.0790 -2.8131
N -1.4493 0.5663 -4.5544
H -1.8156 0.4976 -1.2861
C 0.0956 -0.9119 3.4447
C 0.4910 2.3146 1.4368
C 0.8188 1.1478 2.3514
C 0.1403 0.8604 -0.5314
C 1.3685 -1.0347 4.0042
H 2.1766 3.8142 2.9428
H 3.3313 -0.1952 4.1942
C -0.6805 -2.8692 -3.2293
C 2.3469 -0.0868 3.7556
H 1.1360 1.0958 -0.9409
C -0.1520 0.1865 2.6289
N 3.1081 1.9282 2.6571
C -1.7021 1.7216 -3.6941
H -1.6170 2.6276 -4.2901
H 2.2961 2.4249 0.2411
H -2.4240 -0.7533 -3.3206
H -0.1230 -1.7516 -5.0248
H -0.0048 -3.4216 2.3621
H -1.4631 -3.6118 -3.0870
H 3.5860 3.7861 1.8738
H 0.3001 -2.2341 -1.3510
C -0.9759 -2.9397 2.4639
C 2.0879 1.0122 2.9294
H -2.7326 1.6401 -3.3438

Vibrational wavenumbers, cm⁻¹: 12, 20, 24, 37, 60, 83, 85, 100, 106, 128, 156, 182, 192, 210, 246, 257, 264, 275, 290, 330, 357, 374, 386, 405, 420, 433, 448, 453, 471, 477, 525, 534, 536, 582, 594, 635, 650, 669, 690, 725, 759, 768, 786, 787, 812, 813, 824, 830, 860, 892, 910, 912, 933, 945, 949, 960, 963, 973, 986, 1015, 1025, 1031, 1044, 1055, 1061, 1072, 1086, 1101, 1113, 1115, 1122, 1142, 1145, 1153, 1158, 1165, 1174, 1177, 1194, 1201, 1203, 1217, 1238, 1244, 1258, 1264, 1274, 1275, 1282, 1290, 1309, 1313, 1321, 1322, 1327, 1337, 1340, 1349, 1354, 1361, 1369, 1376, 1383, 1386, 1387, 1400, 1404, 1418, 1418, 1446, 1474, 1480, 1485, 1492, 1493, 1498, 1501, 1503, 1511, 1515, 1519, 1521, 1524, 1549, 1634, 1666, 2934, 2964, 2965, 2983, 3002, 3007, 3012, 3027, 3033, 3036, 3046, 3049, 3069, 3072, 3083, 3090, 3094, 3099, 3105, 3107, 3117, 3121, 3161, 3163, 3179, 3468, 3482, 3519, 3595, 3841
Zero-point energy: 1268.6 kJ/mol
Entropy at 298.15 K (vibrations below 60 cm^-1 counted as 60): 650.8 J/(mol K)
Rotational constants (GHz): 0.284, 0.152, 0.110

**OCCc1ccc2c(c1)[C@H](NC[C@@H]1NCN[C@H]3CCC[C@H]31)CCN2, C19H30N4O**

54
OCCc1ccc2c(c1)[C@H](NC[C@@H]1NCN[C@H]3CCC[C@H]31)CCN2
H -1.8153 3.0324 -2.4089
H 1.6404 -5.9582 -1.1826
H 0.4692 3.9148 0.8017
C -1.2110 -1.2325 2.1272
H 2.1333 -4.5139 -2.9648
C 0.4977 1.2501 -0.9008
C 2.2589 -4.3765 0.8675
H 2.8872 -5.2184 1.1290
H -3.2633 2.0656 0.9620
H 1.7858 -2.0907 -1.5663
H -3.2073 3.0581 -0.4767
C 3.4993 -4.1934 -1.3306
C -1.5030 -1.0091 0.6559
C 1.2558 -3.9794 1.7365
H -1.6426 5.1337 -0.7856
H -3.3586 4.9859 0.7952
H -2.1282 -1.2038 2.7132
O 2.2793 -6.2482 -1.8397
H -1.0951 4.1308 2.6181
C -0.2182 4.1366 -1.8278
H 1.1009 -4.5153 2.6648
N -0.8636 2.8616 -2.1111
N -0.6120 -2.5469 2.2847
C 1.6460 -2.6301 -0.6341
H -3.4444 4.0399 2.2598
H -0.5479 -0.4326 2.4771
C 2.8711 -5.0880 -2.3948
N 0.5709 0.2372 0.1469
H 4.2772 -4.7574 -0.8146
H 1.2730 1.9889 -0.6908
C -0.8638 1.9438 -0.9670
H -0.3426 4.7788 -2.6975
H -2.0338 -0.0680 0.5244
H -0.4171 -1.0409 -1.2045
H -0.4655 -2.8353 3.2374
H 0.6962 0.8379 -1.8990
C -2.7476 2.9088 0.5028
C -0.1915 -0.9911 -0.1309
H -2.1399 -1.8172 0.2886
C 0.4281 -2.8921 1.4306
N -0.6795 4.8472 -0.6462
H 0.8505 3.9573 -1.7001
H -1.2646 5.6705 1.7717
C 2.4734 -3.7101 -0.3427
H 3.9759 -3.3454 -1.8272
C -1.2428 2.6223 0.3535
H -0.9125 1.9794 1.1725
H -1.6100 1.1770 -1.1943
H 3.6322 -5.4426 -3.0875
C -1.4079 4.5945 1.6818
C -0.5891 4.0013 0.5449
C 0.6362 -2.2026 0.2269
C -2.8588 4.1953 1.3558
H 1.5388 -0.0098 0.2955

Vibrational wavenumbers, cm⁻¹: 16, 24, 32, 52, 62, 80, 91, 96, 119, 134, 164, 173, 191, 219, 251, 268, 289, 324, 334, 353, 361, 368, 385, 414, 429, 433, 458, 466, 496, 508, 522, 542, 553, 603, 634, 648, 666, 674, 694, 741, 746, 761, 766, 796, 805, 808, 830, 845, 874, 878, 892, 903, 910, 916, 922, 936, 959, 964, 970, 988, 993, 1002, 1031, 1037, 1059, 1062, 1072, 1082, 1094, 1099, 1120, 1126, 1132, 1150, 1155, 1162, 1166, 1176, 1201, 1213, 1219, 1224, 1227, 1234, 1252, 1262, 1272, 1277, 1283, 1295, 1296, 1311, 1322, 1331, 1337, 1347, 1348, 1357, 1361, 1367, 1370, 1373, 1378, 1385, 1389, 1394, 1401, 1418, 1425, 1454, 1478, 1482, 1482, 1490, 1491, 1495, 1498, 1502, 1509, 1512, 1514, 1517, 1523, 1555, 1630, 1667, 2972, 2974, 2995, 3006, 3027, 3034, 3039, 3042, 3047, 3049, 3052, 3054, 3060, 3076, 3081, 3092, 3092, 3102, 3103, 3112, 3114, 3118, 3137, 3164, 3182, 3496, 3524, 3548, 3605, 3804
Zero-point energy: 1270.6 kJ/mol
Entropy at 298.15 K (vibrations below 60 cm^-1 counted as 60): 643.9 J/(mol K)
Rotational constants (GHz): 0.514, 0.104, 0.092